**Heats of reaction, calculated (gas phase, 298.15 K, ±2 kJ/mol)**

reaction: type; heat of reaction (kJ/mol); ΔG (kJ/mol)
- CC(CC=O)CC(C)(C)C + hydrogen cyanide (C#N) = CC(CC(O)C#N)CC(C)(C)C: addition of hydrogen cyanide to the carbonyl group; -56.2; -8.4
- CC(CC=O)CC(C)(C)C + chlorine (ClCl) = CC(C)(C)CC(C)(Cl)CC=O + hydrogen chloride (Cl): chlorination of a saturated carbon; -123.8; -116.5
- CCCPS + chlorine (ClCl) = SPCCCCl + hydrogen chloride (Cl): chlorination of a saturated carbon; -117.3; -116.1
- CCCPS + methane (C) = propane (CCC) + CPS: exchange of groups with methane; 10.8; 4.2